**Electron affinities of radicals, computed (gas phase, 298.15 K, ±0.4 kcal/mol)**

{"radical": "CP(C)[N]C(N)=O", "anion": "CP(C)[N-]C(N)=O", "electron_affinity_kcal_per_mol": 51.8}
{"radical": "CP(C)NC([NH])=O", "anion": "CP(C)NC([NH-])=O", "electron_affinity_kcal_per_mol": 66.4}